# Computed isomers (gas phase, 298.15 K)

## C6H15NSi (±0.8 kJ/mol)

| isomer | ΔH relative to the lowest isomer listed (kJ/mol) |
| --- | --- |
| CN(C)[C@@H]1CC[C@H]1[SiH3] | 3.5 |
| CN(C)[C@@H]1CC[C@@H]1[SiH3] | 0.0 |

## C7H12FN3O2 (±1 kJ/mol)

| isomer | ΔH relative to the lowest isomer listed (kJ/mol) |
| --- | --- |
| CC(=O)O/N=C(/F)[C@@H]1C[C@@H](N)[C@@H]1N | 7.3 |
| CC(=O)O/N=C(/F)[C@@H]1C[C@H](N)[C@@H]1N | 6.4 |
| CC(=O)O/N=C(/F)[C@@H]1C[C@@H](N)[C@H]1N | 1.8 |
| CC(=O)O/N=C(\F)[C@@H]1C[C@@H](N)[C@@H]1N | 0.0 |

## C13H20ClNSi (±1.1 kJ/mol)

| isomer | ΔH relative to the lowest isomer listed (kJ/mol) |
| --- | --- |
| CN(/C=C\c1ccc(Cl)cc1)C[Si](C)(C)C | 14.3 |
| CN(/C=C/c1ccc(Cl)cc1)C[Si](C)(C)C | 0.0 |

## C7H8N2O4S2 (±1 kJ/mol)

| isomer | ΔH relative to the lowest isomer listed (kJ/mol) |
| --- | --- |
| CC(=O)O/N=C\c1cc(S(C)(=O)=O)sn1 | 5.6 |
| CC(=O)O/N=C/c1cc(S(C)(=O)=O)sn1 | 0.0 |

## C10H15ClO2S (±1 kJ/mol)

| isomer | ΔH relative to the lowest isomer listed (kJ/mol) |
| --- | --- |
| COC(=O)[C@@H]1CS[C@]2(Cl)CCC[C@@H]2C1 | 7.6 |
| COC(=O)[C@@H]1CS[C@@]2(Cl)CCC[C@@H]2C1 | 2.9 |
| COC(=O)[C@@H]1CS[C@@]2(Cl)CCC[C@H]2C1 | 2.6 |
| COC(=O)[C@@H]1CS[C@]2(Cl)CCC[C@H]2C1 | 0.0 |

## C10H9N3O4S2 (±3 kJ/mol)

| isomer | ΔH relative to the lowest isomer listed (kJ/mol) |
| --- | --- |
| Nc1csc(NS(=O)(=O)c2cccc([N+](=O)[O-])c2)c1 | 209.5 |
| CSc1cccnc1S(=O)(=O)c1[nH]c(C=O)nc1O | 0.0 |